# Tautomeric equilibria, calculated (gas phase, 298.15 K, ±1.7 kJ/mol)

| tautomer A | tautomer B | ΔH (A to B) (kJ/mol) | ΔG (A to B) (kJ/mol) |
| --- | --- | --- | --- |
| CSCNC(=O)CF | CSCNC(O)=CF | 120 | 122 |
| CSCNC(=O)CF | CSCN=C(O)CF | 65 | 66 |
| CC(=O)C=C(O)C(N)=O | CC(O)=CC(=O)C(=N)O | 44 | 49 |
| CC(=O)C=C(O)C(N)=O | C=C(O)C=C(O)C(=N)O | 120 | 123 |
| CC(=O)C=C(O)C(N)=O | C=C(O)CC(=O)C(=N)O | 100 | 104 |
| CC(=O)C=C(O)C(N)=O | C=C(O)CC(=O)C(N)=O | 55 | 57 |